Giraffe cut from silver, Ag48, computed

Root-mean-square spreads of the atoms along three axes (Å): as cut 6.8 × 3.8 × 1.5, relaxed 3.3 × 2.8 × 1.9

Energy released: 22.2 eV, error not measured

As cut (Å):
Ag (-8.13, 0.01, 0.03); Ag (-6.08, -2.02, -4.06); Ag (-6.10, -2.00, 0.00); Ag (-6.05, -0.01, -2.06); Ag (-6.06, 0.02, 2.08); Ag (-6.10, 2.02, -4.07); Ag (-6.07, 2.05, -0.03); Ag (-4.06, -2.02, -2.04); Ag (-4.01, -0.00, 0.02); Ag (-4.04, 2.01, -6.11); Ag (-4.05, 2.04, -2.01); Ag (-2.03, -2.03, -0.04); Ag (-2.06, 0.01, -1.99); Ag (-2.02, -0.01, 2.06); Ag (-2.02, 2.03, -0.01); Ag (0.01, -2.03, -2.01); Ag (-0.01, 0.01, 0.01); Ag (0.00, 2.02, -2.03); Ag (2.00, -2.01, -0.03); Ag (2.04, 0.01, -2.05); Ag (2.00, 0.00, 2.05); Ag (2.02, 2.02, 0.04); Ag (4.07, -2.05, -2.02); Ag (4.06, 0.01, -0.02); Ag (4.04, 2.01, -2.02); Ag (6.07, -2.02, -4.09); Ag (6.09, -2.03, -0.01); Ag (6.10, 0.01, -2.03); Ag (6.07, 0.01, 2.03); Ag (6.11, -0.01, 6.10); Ag (6.07, 2.03, -4.07); Ag (6.12, 2.01, 0.02); Ag (8.13, -2.04, -6.07); Ag (8.10, -2.04, -2.04); Ag (8.14, -2.07, 6.12); Ag (8.15, 0.01, 0.02); Ag (8.13, 0.01, 4.04); Ag (8.09, 0.00, 8.12); Ag (8.11, -0.02, 12.18); Ag (8.11, 2.01, -6.06); Ag (8.12, 1.98, -2.00); Ag (8.09, 1.99, 6.07); Ag (10.17, -2.04, 12.18); Ag (10.17, -0.01, 6.09); Ag (10.14, -0.01, 10.12); Ag (10.15, 0.03, 14.18); Ag (10.15, 2.01, 12.15); Ag (12.16, 0.02, 12.18)

Relaxed (Å):
Ag -3.51 -0.19 2.41
Ag -0.86 -1.25 -2.40
Ag -1.86 -2.48 2.19
Ag -2.53 -0.91 -0.13
Ag -1.96 1.93 3.45
Ag -2.28 1.09 -2.12
Ag -2.56 1.77 0.67
Ag 0.02 -2.02 0.19
Ag -0.80 -0.01 1.98
Ag 1.04 0.74 -3.13
Ag -1.08 3.34 -1.05
Ag 0.84 -2.01 2.96
Ag -0.09 0.72 -0.60
Ag 0.69 0.92 4.03
Ag -0.08 2.81 1.54
Ag 1.76 -2.02 -2.02
Ag 1.89 0.96 1.40
Ag 1.61 2.85 -1.01
Ag 2.68 -1.87 0.77
Ag 2.79 0.29 -1.06
Ag 3.14 -0.55 3.28
Ag 2.54 3.85 1.40
Ag 4.50 -2.06 -1.30
Ag 4.69 0.15 1.06
Ag 4.29 2.65 -0.31
Ag 3.65 -0.57 -3.58
Ag 5.37 -2.59 1.30
Ag 5.50 0.57 -1.70
Ag 5.32 0.98 4.07
Ag 2.97 2.37 3.63
Ag 3.54 2.21 -3.00
Ag 5.22 3.02 2.20
Ag 6.43 -1.42 -3.23
Ag 7.05 -1.23 -0.44
Ag 3.31 -3.38 3.02
Ag 6.94 1.72 0.38
Ag 7.16 -0.49 2.19
Ag 2.92 0.63 5.73
Ag 3.03 -2.17 5.51
Ag 5.80 1.18 -4.30
Ag 6.26 3.07 -2.22
Ag 7.69 2.01 3.13
Ag 4.89 -4.26 5.11
Ag 7.65 -0.23 4.93
Ag 5.55 -1.90 3.94
Ag 4.68 -2.99 7.57
Ag 5.26 -0.60 6.41
Ag 7.03 -2.71 6.11

Ladder cut from silicon, H48Si33, heated, 1.5 ps at each temperature

| temperature (K) | bonds left from before heating | pieces | outcome |
| --- | --- | --- | --- |
| 300 | 100% | 1 | holds its shape |
| 700 | 100% | 1 | holds its shape |
| 1100 | 100% | 1 | holds its shape |
| 1600 | 100% | 1 | holds its shape |
| 2200 | 93% | 1 | holds its shape |